Bond lengths and angles (calculated, isolated molecules, atoms numbered as in the SMILES, hydrogens last):

N/C=C\C=N/[N+](=O)[O-]

bond: length (Å)
N1-C2: 1.361
C2=C3: 1.354
C3-C4: 1.434
C4=N5: 1.288
N5-N6: 1.431
N6=O7: 1.213
N6-O8: 1.213

angle: value (degrees)
N1-C2-C3: 128.0
C2-C3-C4: 123.4
C3-C4-N5: 128.5
C4-N5-N6: 112.4
N5-N6-O7: 116.3
N5-N6-O8: 116.4
O7-N6-O8: 127.2

CS[C@H]1CCCC[C@H]1C1CC1

bond: length (Å)
C1-S2: 1.803
S2-C3: 1.829
C3-C4: 1.529
C4-C5: 1.525
C5-C6: 1.525
C6-C7: 1.525
C7-C8: 1.528
C8-C9: 1.505
C9-C10: 1.502
C10-C11: 1.507
C8-C3: 1.536
C11-C9: 1.500

angle: value (degrees)
C1-S2-C3: 100.1
S2-C3-C4: 109.4
S2-C3-C8: 113.2
C4-C3-C8: 110.1
C3-C4-C5: 111.6
C4-C5-C6: 110.7
C5-C6-C7: 111.1
C6-C7-C8: 111.9
C7-C8-C9: 111.3
C7-C8-C3: 111.0
C9-C8-C3: 113.2
C8-C9-C10: 119.7
C8-C9-C11: 119.1
C10-C9-C11: 60.3

CS[C@H]1CCCC[C@@H]1C1CC1

bond: length (Å)
C1-S2: 1.801
S2-C3: 1.819
C3-C4: 1.526
C4-C5: 1.526
C5-C6: 1.522
C6-C7: 1.523
C7-C8: 1.531
C8-C9: 1.508
C9-C10: 1.504
C10-C11: 1.504
C8-C3: 1.535
C11-C9: 1.500

angle: value (degrees)
C1-S2-C3: 100.4
S2-C3-C4: 112.4
S2-C3-C8: 109.3
C4-C3-C8: 110.7
C3-C4-C5: 111.4
C4-C5-C6: 110.8
C5-C6-C7: 110.5
C6-C7-C8: 112.4
C7-C8-C9: 110.5
C7-C8-C3: 109.4
C9-C8-C3: 113.1
C8-C9-C10: 118.8
C8-C9-C11: 120.6
C10-C9-C11: 60.1

CC(C)[C@](N)(O)C[S@@](C)=O

bond: length (Å)
C1-C2: 1.524
C2-C3: 1.525
C2-C4: 1.537
C4-N5: 1.445
C4-O6: 1.427
C4-C7: 1.541
C7-S8: 1.821
S8-C9: 1.795
S8=O10: 1.499

angle: value (degrees)
C1-C2-C3: 110.3
C1-C2-C4: 112.8
C3-C2-C4: 111.2
C2-C4-N5: 110.6
C2-C4-O6: 105.4
C2-C4-C7: 109.8
N5-C4-O6: 113.4
N5-C4-C7: 107.8
O6-C4-C7: 109.8
C4-C7-S8: 113.6
C7-S8-C9: 97.9
C7-S8-O10: 107.0
C9-S8-O10: 106.3

NC(=O)[C@H]1CC[C@H]2CCc3ccccc3CN[C@H]21

bond: length (Å)
N1-C2: 1.363
C2=O3: 1.218
C2-C4: 1.525
C4-C5: 1.523
C5-C6: 1.529
C6-C7: 1.544
C7-C8: 1.532
C8-C9: 1.546
C9-C10: 1.509
C10:C11: 1.394
C11:C12: 1.392
C12:C13: 1.388
C13:C14: 1.391
C14:C15: 1.392
C15-C16: 1.499
C16-N17: 1.475
N17-C18: 1.452
C18-C4: 1.547
C18-C7: 1.566
C15:C10: 1.405

angle: value (degrees)
N1-C2-O3: 122.2
N1-C2-C4: 114.2
O3-C2-C4: 123.5
C2-C4-C5: 111.6
C2-C4-C18: 114.0
C5-C4-C18: 102.2
C4-C5-C6: 103.5
C5-C6-C7: 106.2
C6-C7-C8: 111.2
C6-C7-C18: 104.6
C8-C7-C18: 116.3
C7-C8-C9: 116.5
C8-C9-C10: 117.6
C9-C10-C11: 119.4

NC(=O)[C@H]1CC[C@@H]2CCc3ccccc3CN[C@H]21

bond: length (Å)
N1-C2: 1.354
C2=O3: 1.219
C2-C4: 1.532
C4-C5: 1.531
C5-C6: 1.529
C6-C7: 1.548
C7-C8: 1.531
C8-C9: 1.533
C9-C10: 1.508
C10:C11: 1.397
C11:C12: 1.389
C12:C13: 1.390
C13:C14: 1.389
C14:C15: 1.395
C15-C16: 1.506
C16-N17: 1.470
N17-C18: 1.466
C18-C4: 1.541
C18-C7: 1.552
C15:C10: 1.401

angle: value (degrees)
N1-C2-O3: 122.9
N1-C2-C4: 117.6
O3-C2-C4: 119.4
C2-C4-C5: 107.5
C2-C4-C18: 119.6
C5-C4-C18: 100.8
C4-C5-C6: 101.9
C5-C6-C7: 104.9
C6-C7-C8: 109.6
C6-C7-C18: 104.2
C8-C7-C18: 114.2
C7-C8-C9: 117.9
C8-C9-C10: 115.4
C9-C10-C11: 119.0